## Bond strengths of NCc1ccc(CN)nn1, computed (gas phase, 298.15 K, machine-learned potential, ±0.5 kcal/mol)

bond: radicals formed | bond dissociation enthalpy (kcal/mol)
C-N: [NH2] + [CH2]c1ccc(CN)nn1 | 75.5
C-H: N[CH]c1ccc(CN)nn1 + [H] | 77.2
C-C: [CH2]N + NCc1cc[c]nn1 | 93.7
N-H: [NH]Cc1ccc(CN)nn1 + [H] | 99.6
C-H: NCc1[c]cc(CN)nn1 + [H] | 110.8